**Calculated tautomeric equilibria (isolated molecules, 298.15 K, from a machine-learned potential, ±0.7 kcal/mol)**

tautomer A: tautomer B; ΔH (A to B) (kcal/mol); ΔG (A to B) (kcal/mol)
C=CC(N=C(O)C(O)(F)NO)c1ncn[nH]1: C=CC(NC(=O)C(O)(F)NO)c1ncn[nH]1; -17.5; -17.3
C=CC(N=C(O)C(O)(F)NO)c1nc[nH]n1: C=CC(NC(=O)C(O)(F)NO)c1ncn[nH]1; -14.7; -14.6
C=CC(N=C(O)C(O)(F)NO)c1nnc[nH]1: C=CC(NC(=O)C(O)(F)NO)c1ncn[nH]1; -20.0; -20.0
C=CC(NC(=O)C(O)(F)NO)c1nc[nH]n1: C=CC(NC(=O)C(O)(F)NO)c1ncn[nH]1; -0.9; -0.9
C=CC(OCC(=C)O)(c1cnn[nH]1)C(C)O: C=CC(OCC(C)=O)(c1cn[nH]n1)C(C)O; -15.1; -15.8
C=CC(OCC(=C)O)(c1cn[nH]n1)C(C)O: C=CC(OCC(C)=O)(c1cn[nH]n1)C(C)O; -10.5; -11.3
C=CC(OCC(C)=O)(c1c[nH]nn1)C(C)O: C=CC(OCC(C)=O)(c1cn[nH]n1)C(C)O; -2.9; -2.8
C=CC(OC=C(C)O)(c1c[nH]nn1)C(C)O: C=CC(OCC(C)=O)(c1cn[nH]n1)C(C)O; -8.9; -9.4
C=CC(c1cnsn1)(C(N)[N+](=O)[O-])C(Br)(N=C(C)O)[N+](=O)[O-]: C=CC(c1cnsn1)(C(N)[N+](=O)[O-])C(Br)(NC(C)=O)[N+](=O)[O-]; -9.3; -10.1
C=CC(C(N)=[N+]([O-])O)(c1cnsn1)C(Br)(NC(=C)O)[N+](=O)[O-]: C=CC(c1cnsn1)(C(N)[N+](=O)[O-])C(Br)(NC(C)=O)[N+](=O)[O-]; -36.4; -36.8
C=CC(C(N)=[N+]([O-])O)(c1cnsn1)C(Br)(NC(C)=O)[N+](=O)[O-]: C=CC(c1cnsn1)(C(N)[N+](=O)[O-])C(Br)(NC(C)=O)[N+](=O)[O-]; -12.0; -12.4
C=CC(C(N)=[N+]([O-])O)(c1cnsn1)C(Br)(N=C(C)O)[N+](=O)[O-]: C=CC(c1cnsn1)(C(N)[N+](=O)[O-])C(Br)(NC(C)=O)[N+](=O)[O-]; -23.5; -23.7